**Calculated bonds broken and formed (isolated molecules, 298.15 K, bond dissociation enthalpies in kJ/mol, from a machine-learned potential, ±1.8 kJ/mol)**

O=NOCCO + Cl -> O=NOCCCl + O; broken C-O in O=NOCCO 399, Cl-H in Cl 431; formed C-Cl in O=NOCCCl 353, O-H in O 496; ΔH 830 - 849 = -19 kJ/mol